Bond strengths, computed (isolated molecules, 298.15 K, ±0.5 kcal/mol)

Sc1ccc(C2CC2)s1:

bond	radicals formed	bond dissociation enthalpy (kcal/mol)
C-S	sulfanyl radical, [SH] + [c]1ccc(C2CC2)s1	91.7
C-C	Sc1cc[c]s1 + [CH]1CC1	116.6
S-H	[S]c1ccc(C2CC2)s1 + hydrogen atom, [H]	73.0
C-H	Sc1[c]cc(C2CC2)s1 + hydrogen atom, [H]	116.0
C-H	Sc1c[c]c(C2CC2)s1 + hydrogen atom, [H]	115.0
C-H	Sc1ccc([C]2CC2)s1 + hydrogen atom, [H]	94.2
C-H	Sc1ccc(C2[CH]C2)s1 + hydrogen atom, [H]	108.4

CC(=O)C1NC(S(C)(=O)=O)Cc2nc(CCO)[nH]c21:

bond	radicals formed	bond dissociation enthalpy (kcal/mol)
C-C	methyl radical, [CH3] + CS(=O)(=O)C1Cc2nc(CCO)[nH]c2C([C]=O)N1	86.1
C-C	acetyl radical, C[C]=O + CS(=O)(=O)C1Cc2nc(CCO)[nH]c2[CH]N1	66.0
C-S	CC(=O)C1N[CH]Cc2nc(CCO)[nH]c21 + C[S](=O)=O	66.5
C-S	CC(=O)C1NC([S](=O)=O)Cc2nc(CCO)[nH]c21 + methyl radical, [CH3]	68.0
C-C	CC(=O)C1NC(S(C)(=O)=O)Cc2n[c][nH]c21 + [CH2]CO	113.3
C-C	[CH2]c1nc2c([nH]1)C(C(C)=O)NC(S(C)(=O)=O)C2 + [CH2]O	77.3
C-O	[CH2]Cc1nc2c([nH]1)C(C(C)=O)NC(S(C)(=O)=O)C2 + hydroxyl radical, [OH]	97.2
C-H	[CH2]C(=O)C1NC(S(C)(=O)=O)Cc2nc(CCO)[nH]c21 + hydrogen atom, [H]	95.8
C-H	CC(=O)[C]1NC(S(C)(=O)=O)Cc2nc(CCO)[nH]c21 + hydrogen atom, [H]	68.4
N-H	CC(=O)C1[N]C(S(C)(=O)=O)Cc2nc(CCO)[nH]c21 + hydrogen atom, [H]	97.3
C-H	CC(=O)C1N[C](S(C)(=O)=O)Cc2nc(CCO)[nH]c21 + hydrogen atom, [H]	88.1
C-H	[CH2]S(=O)(=O)C1Cc2nc(CCO)[nH]c2C(C(C)=O)N1 + hydrogen atom, [H]	104.1
C-H	CC(=O)C1NC(S(C)(=O)=O)[CH]c2nc(CCO)[nH]c21 + hydrogen atom, [H]	88.0
C-H	CC(=O)C1NC(S(C)(=O)=O)Cc2nc([CH]CO)[nH]c21 + hydrogen atom, [H]	89.2
C-H	CC(=O)C1NC(S(C)(=O)=O)Cc2nc(C[CH]O)[nH]c21 + hydrogen atom, [H]	94.4
O-H	CC(=O)C1NC(S(C)(=O)=O)Cc2nc(CC[O])[nH]c21 + hydrogen atom, [H]	106.9
N-H	CC(=O)C1NC(S(C)(=O)=O)CC2=C1[N]C(CCO)=N2 + hydrogen atom, [H]	89.9

C=CN=CC=CC(N)=O:

bond	radicals formed	bond dissociation enthalpy (kcal/mol)
C-N	vinyl radical, [CH]=C + [N]=CC=CC(N)=O	92.4
C-C	[CH]=NC=C + [CH]=CC(N)=O	106.0
C-C	[CH]=CC=NC=C + N[C]=O	99.4
C-N	C=CN=CC=C[C]=O + amino radical, [NH2]	98.3
C-H	[CH]=CN=CC=CC(N)=O + hydrogen atom, [H]	114.0
C-H	C=[C]N=CC=CC(N)=O + hydrogen atom, [H]	93.0
C-H	C=CN=[C]C=CC(N)=O + hydrogen atom, [H]	99.3
C-H	C=CN=C[C]=CC(N)=O + hydrogen atom, [H]	100.1
C-H	C=CN=CC=[C]C(N)=O + hydrogen atom, [H]	110.2
N-H	C=CN=CC=CC([NH])=O + hydrogen atom, [H]	111.2

C=CC1CCC(O)C(C(C)=O)C1:

bond	radicals formed	bond dissociation enthalpy (kcal/mol)
C-C	vinyl radical, [CH]=C + CC(=O)C1C[CH]CCC1O	100.0
C-O	C=CC1CC[CH]C(C(C)=O)C1 + hydroxyl radical, [OH]	98.8
C-C	C=CC1C[CH]C(O)CC1 + acetyl radical, C[C]=O	85.5
C-C	C=CC1CCC(O)C([C]=O)C1 + methyl radical, [CH3]	85.1
C-H	[CH]=CC1CCC(O)C(C(C)=O)C1 + hydrogen atom, [H]	110.9
C-H	C=[C]C1CCC(O)C(C(C)=O)C1 + hydrogen atom, [H]	108.4
C-H	C=C[C]1CCC(O)C(C(C)=O)C1 + hydrogen atom, [H]	83.9
C-H	C=CC1[CH]CC(O)C(C(C)=O)C1 + hydrogen atom, [H]	99.5
C-H	C=CC1C[CH]C(O)C(C(C)=O)C1 + hydrogen atom, [H]	100.0
C-H	C=CC1CC[C](O)C(C(C)=O)C1 + hydrogen atom, [H]	94.0
O-H	C=CC1CCC([O])C(C(C)=O)C1 + hydrogen atom, [H]	107.9
C-H	C=CC1CCC(O)[C](C(C)=O)C1 + hydrogen atom, [H]	91.2
C-H	[CH2]C(=O)C1CC(C=C)CCC1O + hydrogen atom, [H]	97.5
C-H	C=CC1[CH]C(C(C)=O)C(O)CC1 + hydrogen atom, [H]	99.6